Computed positions (Å), relaxed molecules. Atoms in no particular order

atom x y z
C1 -2.098 -0.107 -0.361
C2 0.736 -1.881 0.445
C3 -1.494 -0.633 -1.431
H4 3.000 0.745 3.808
C5 -1.558 -2.735 -2.807
H6 -2.288 0.956 -0.294
H7 0.012 0.004 -2.817
H8 1.932 4.815 2.936
C9 2.551 2.835 3.499
C10 -1.223 -2.112 -1.488
H11 -1.772 -2.619 -0.695
H12 -1.142 1.266 -2.355
C13 1.055 3.313 1.679
C14 1.347 -0.722 0.690
C15 -2.452 -3.711 -2.952
O16 1.600 -0.311 1.964
H17 0.360 -2.488 1.258
H18 0.299 1.603 0.607
H19 -1.618 -0.007 -3.480
H20 3.171 3.174 4.316
H21 -2.666 -4.135 -3.923
H22 -2.421 -0.725 0.464
C23 2.462 1.478 3.225
H24 -2.990 -4.108 -2.103
C25 -1.034 0.208 -2.584
C26 1.854 3.759 2.724
S27 0.573 -2.450 -1.201
H28 1.716 -0.081 -0.101
H29 0.500 4.022 1.082
C30 0.947 1.953 1.399
C31 1.666 1.048 2.169
H32 -1.024 -2.358 -3.673

SMILES: C=C[C@@H](S/C=C/Oc1ccccc1)C(=C)C

atom x y z
C1 -0.305 1.988 0.817
C2 0.335 1.067 3.094
C3 0.238 -0.370 1.007
F4 -0.206 2.115 3.733
H5 -1.393 0.568 2.047
H6 0.589 2.581 1.004
H7 0.693 1.604 -1.078
H8 -1.393 -0.463 -0.374
H9 1.327 -0.276 0.973
H10 0.757 -3.041 -2.006
H11 -0.007 -1.336 1.446
F12 0.254 0.017 3.925
H13 -0.739 -2.801 -1.107
C14 -0.253 1.358 -0.593
C15 0.298 -2.471 -1.198
C16 -0.257 -0.681 -2.855
H17 -1.161 2.644 0.951
C18 -0.336 -0.167 -0.395
H19 -1.047 1.730 -1.235
H20 1.406 -0.665 -1.506
H21 -0.167 0.371 -3.120
H22 0.232 -1.268 -3.633
H23 0.815 -2.726 -0.275
H24 -1.318 -0.940 -2.859
F25 1.639 1.339 2.937
C26 0.355 -0.975 -1.489
C27 -0.358 0.797 1.790

SMILES: CC(C)[C@@H]1CC[C@H](C(F)(F)F)C1